Tautomers (computed, gas phase, 298.15 K, from a machine-learned potential, ±2 kJ/mol):

tautomer A: tautomer B, ΔH (A to B) (kJ/mol), ΔG (A to B) (kJ/mol), B at equilibrium (%)
N#CN1CC([N+](=O)[O-])CC1=O: N#CN1CC([N+](=O)[O-])C=C1O, 82, 81, <1
N#CN1CC([N+](=O)[O-])CC1=O: N#CN1CC(=[N+]([O-])O)CC1=O, 40, 38, <1
N#CN1CC([N+](=O)[O-])CC1=O: N#CN1CC(=[N+]([O-])O)C=C1O, 109, 106, <1
N#CN1CCCC1=O: N#CN1CCC=C1O, 98, 97, <1
NC(=O)C1CC(=O)N(C(=O)O)C1: N=C(O)C1C=C(O)N(C(=O)O)C1, 140, 141, <1
NC(=O)C1CC(=O)N(C(=O)O)C1: NC(O)=C1C=C(O)N(C(=O)O)C1, 165, 164, <1
NC(=O)C1CC(=O)N(C(=O)O)C1: NC(=O)C1C=C(O)N(C(=O)O)C1, 84, 84, <1
NC(=O)C1CC(=O)N(C(=O)O)C1: NC(O)=C1CC(=O)N(C(=O)O)C1, 92, 92, <1
NC(=O)C1CC(=O)N(C(N)=O)C1: NC(=O)C1C=C(O)N(C(N)=O)C1, 89, 92, <1
NC(=O)C1CC(=O)N(C(N)=O)C1: N=C(O)N1CC(=C(N)O)CC1=O, 153, 156, <1
NC(=O)C1CC(=O)N(C(N)=O)C1: NC(=O)N1CC(=C(N)O)C=C1O, 173, 174, <1
NC(=O)C1CC(=O)N(C(N)=O)C1: N=C(O)C1CC(=O)N(C(=N)O)C1, 123, 128, <1
NC(=O)C1CC(=O)N(C2CC2)C1: N=C(O)C1CC(=O)N(C2CC2)C1, 50, 53, <1
NC(=O)C1CC(=O)N(C2CC2)C1: NC(=O)C1C=C(O)N(C2CC2)C1, 103, 107, <1
NC(=O)C1CC(=O)N(C2CC2)C1: NC(O)=C1CC(=O)N(C2CC2)C1, 94, 95, <1
NC(=O)C1CC(=O)N(C2CC2)C1: N=C(O)C1C=C(O)N(C2CC2)C1, 151, 155, <1
NC(=O)C1CC(=O)N(Cc2ccccc2)C1: N=C(O)C1CC(=O)N(Cc2ccccc2)C1, 52, 53, <1
NC(=O)C1CC(=O)N(Cc2ccccc2)C1: NC(O)=C1C=C(O)N(Cc2ccccc2)C1, 203, 201, <1
NC(=O)C1CC(=O)N(Cc2ccccc2)C1: NC(=O)C1C=C(O)N(Cc2ccccc2)C1, 114, 114, <1
NC(=O)C1CC(=O)N(Cc2ccccc2)C1: NC(O)=C1CC(=O)N(Cc2ccccc2)C1, 96, 94, <1
NC(=O)C1CC(=O)N(Cl)C1: N=C(O)C1CC(=O)N(Cl)C1, 50, 53, <1
NC(=O)C1CC(=O)N(Cl)C1: N=C(O)C1C=C(O)N(Cl)C1, 134, 137, <1
NC(=O)C1CC(=O)N(Cl)C1: NC(O)=C1C=C(O)N(Cl)C1, 169, 169, <1
NC(=O)C1CC(=O)N(Cl)C1: NC(O)=C1CC(=O)N(Cl)C1, 94, 92, <1
NC(=O)C1CC(=O)N(S)C1: NC(=O)C1C=C(O)N(S)C1, 87, 91, <1
NC(=O)C1CC(=O)N(S)C1: N=C(O)C1CC(=O)N(S)C1, 51, 53, <1
NC(=O)C1CC(=O)N(S)C1: N=C(O)C1C=C(O)N(S)C1, 136, 141, <1
NC(=O)C1CC(=O)N(S)C1: NC(O)=C1C=C(O)N(S)C1, 173, 176, <1
NC(=O)C1CC(=O)N(c2ccccc2)C1: NC(=O)C1C=C(O)N(c2ccccc2)C1, 113, 113, <1
NC(=O)C1CC(=O)N(c2ccccc2)C1: NC(O)=C1CC(=O)N(c2ccccc2)C1, 94, 94, <1
NC(=O)C1CC(=O)N(c2ccccc2)C1: N=C(O)C1CC(=O)N(c2ccccc2)C1, 50, 53, <1
NC(=O)C1CC(=O)N(c2ccccc2)C1: NC(O)=C1C=C(O)N(c2ccccc2)C1, 197, 196, <1
NC(=O)N1CC(C(F)(F)F)CC1=O: N=C(O)N1CC(C(F)(F)F)C=C1O, 160, 161, <1
NC(=O)N1CC(C(F)(F)F)CC1=O: N=C(O)N1CC(C(F)(F)F)CC1=O, 60, 63, <1
NC(=O)N1CC(C(F)(F)F)CC1=O: NC(=O)N1CC(C(F)(F)F)C=C1O, 93, 93, <1
NC(=O)N1CC(C2CC2)CC1=O: NC(=O)N1CC(C2CC2)C=C1O, 100, 102, <1
NC(=O)N1CC(C2CC2)CC1=O: N=C(O)N1CC(C2CC2)CC1=O, 59, 62, <1
NC(=O)N1CC(C2CC2)CC1=O: N=C(O)N1CC(C2CC2)C=C1O, 169, 171, <1
NC(=O)N1CC(C=O)CC1=O: N=C(O)N1CC(C=O)CC1=O, 64, 65, <1
NC(=O)N1CC(C=O)CC1=O: NC(=O)N1CC(=CO)CC1=O, 32, 32, <1
NC(=O)N1CC(C=O)CC1=O: N=C(O)N1CC(C=O)C=C1O, 164, 163, <1
NC(=O)N1CC(C=O)CC1=O: NC(=O)N1CC(C=O)C=C1O, 90, 91, <1